Computed positions (Å), relaxed molecules. Atoms in the order of the SMILES, hydrogens last

C=C(C)C(O)(O)Cc1ccccc1

atom  x (Å)   y (Å)   z (Å)
C1    -2.192  -2.501  -1.244
C2    -1.093  -1.786  -1.488
C3    -0.049  -2.216  -2.473
C4    -0.829  -0.498  -0.732
O5    -1.997  0.048   -0.168
O6    -0.272  0.399   -1.662
C7    0.120   -0.752  0.451
C8    0.632   0.520   1.066
C9    1.867   1.040   0.674
C10   2.338   2.239   1.205
C11   1.575   2.932   2.135
C12   0.342   2.423   2.533
C13   -0.127  1.228   2.000
H14   -2.928  -2.178  -0.523
H15   -2.364  -3.435  -1.762
H16   -0.284  -3.202  -2.870
H17   0.017   -1.505  -3.294
H18   0.938   -2.256  -2.012
H19   -2.592  0.237   -0.899
H20   0.011   1.177   -1.167
H21   0.959   -1.348  0.091
H22   -0.429  -1.347  1.180
H23   2.465   0.498   -0.046
H24   3.298   2.624   0.894
H25   1.939   3.861   2.552
H26   -0.255  2.959   3.258
H27   -1.090  0.840   2.300

Bonds of each atom but hydrogen, with their lengths:
C1: C2 1.334, H14 1.080, H15 1.082
C2: C1 1.334, C3 1.498, C4 1.517
C3: C2 1.498, H16 1.089, H17 1.088, H18 1.090
C4: C2 1.517, O5 1.407, O6 1.407, C7 1.538
O5: C4 1.407, H19 0.961
O6: C4 1.407, H20 0.965
C7: C4 1.538, C8 1.503, H21 1.090, H22 1.089
C8: C7 1.503, C9 1.396, C13 1.396
C9: C8 1.396, C10 1.393, H23 1.082
C10: C9 1.393, C11 1.388, H24 1.080
C11: C10 1.388, C12 1.392, H25 1.081
C12: C11 1.392, C13 1.390, H26 1.081
C13: C8 1.396, C12 1.390, H27 1.081

Angles: C1–C2–C3 123°, C1–C2–C4 121°, C3–C2–C4 117°, C2–C4–O5 113°, C2–C4–O6 106°, C2–C4–C7 111°, O5–C4–O6 110°, O5–C4–C7 106°, O6–C4–C7 112°, C4–C7–C8 113°, C7–C8–C9 120°, C7–C8–C13 121°, C9–C8–C13 119°, C8–C9–C10 121°, C9–C10–C11 120°, C10–C11–C12 120°, C11–C12–C13 120°, C8–C13–C12 121°

C=C[C@H](CC#N)O/C=C/c1ccc([N+](=O)[O-])cc1

atom  x (Å)   y (Å)   z (Å)
C1    0.179   2.740   -2.270
C2    1.292   2.089   -1.945
C3    1.881   2.112   -0.566
C4    3.124   2.997   -0.493
C5    4.143   2.598   -1.464
N6    4.934   2.286   -2.246
O7    2.320   0.821   -0.155
C8    1.385   -0.086  0.206
C9    0.053   0.062   0.208
C10   -0.868  -0.991  0.641
C11   -0.487  -2.029  1.501
C12   -1.386  -3.016  1.872
C13   -2.683  -2.956  1.383
N14   -3.640  -3.991  1.778
O15   -4.771  -3.923  1.318
O16   -3.251  -4.862  2.542
C17   -3.103  -1.936  0.545
C18   -2.190  -0.958  0.182
H19   -0.194  2.747   -3.283
H20   -0.389  3.290   -1.529
H21   1.858   1.539   -2.687
H22   1.151   2.496   0.153
H23   2.839   4.029   -0.691
H24   3.549   2.940   0.509
H25   1.863   -1.006  0.507
H26   -0.400  0.963   -0.180
H27   0.514   -2.056  1.908
H28   -1.103  -3.816  2.537
H29   -4.122  -1.920  0.192
H30   -2.500  -0.158  -0.476

Bonds of each atom but hydrogen, with their lengths:
C1: C2 1.330, H19 1.080, H20 1.084
C2: C1 1.330, C3 1.500, H21 1.083
C3: C2 1.500, C4 1.528, O7 1.424, H22 1.094
C4: C3 1.528, C5 1.463, H23 1.089, H24 1.090
C5: C4 1.463, N6 1.155
N6: C5 1.155
O7: C3 1.424, C8 1.352
C8: O7 1.352, C9 1.340, H25 1.080
C9: C8 1.340, C10 1.464, H26 1.081
C10: C9 1.464, C11 1.401, C18 1.400
C11: C10 1.401, C12 1.386, H27 1.081
C12: C11 1.386, C13 1.387, H28 1.078
C13: C12 1.387, N14 1.464, C17 1.385
N14: C13 1.464, O15 1.223, O16 1.222
O15: N14 1.223
O16: N14 1.222
C17: C13 1.385, C18 1.386, H29 1.079
C18: C10 1.400, C17 1.386, H30 1.081

Angles: C1–C2–C3 123°, C2–C3–C4 112°, C2–C3–O7 112°, C4–C3–O7 105°, C3–C4–C5 112°, C4–C5–N6 179°, C3–O7–C8 118°, O7–C8–C9 128°, C8–C9–C10 123°, C9–C10–C11 123°, C9–C10–C18 119°, C11–C10–C18 118°, C10–C11–C12 121°, C11–C12–C13 119°, C12–C13–N14 119°, C12–C13–C17 122°, N14–C13–C17 119°, C13–N14–O15 118°, C13–N14–O16 118°, O15–N14–O16 125°, C13–C17–C18 119°, C10–C18–C17 121°

C3 [C@H]: H22, C4, O7 anticlockwise seen from C2
C8=C9 E: O7 and C10 on opposite sides